# Heats of reaction, calculated (gas phase, 298.15 K, ±0.6 kcal/mol)

| reaction | ΔH (kcal/mol) |
| --- | --- |
| ON1C=CC=CC1 + ClCl → ON1C=CC=CC1Cl + Cl | -35.2 |